# Computed heats of reaction (gas phase, 298.15 K, ±2 kJ/mol)

reaction: type; heat of reaction (kJ/mol)
- CSC1COC(SC)C1 + ClCl ⇌ CSC1COC(Cl)(SC)C1 + Cl: chlorination of a saturated carbon; -131.7
- CSC1COC(SC)C1 + OO ⇌ CSC1COC(S(C)=O)C1 + O: oxidation of the sulfur atom with hydrogen peroxide; -216.2
- CSC1COC(SC)C1 + OO ⇌ CSC1CC(S(C)=O)CO1 + O: oxidation of the sulfur atom with hydrogen peroxide; -221.1
- CSC1COC(SC)C1 + ClCl ⇌ CSC1CC(Cl)(SC)CO1 + Cl: chlorination of a saturated carbon; -125.9
- ClC1CC(Br)CO1 ⇌ BrC1C=COC1 + Cl: loss of hydrogen chloride; 55.2
- ClC1CC(Br)CO1 + O ⇌ OC1CC(Br)CO1 + Cl: exchange of chlorine for hydroxyl; -1.0
- ClC1CC(Br)CO1 + ClCl ⇌ ClC1CC(Cl)(Br)CO1 + Cl: chlorination of a saturated carbon; -105.9
- ClC1CC(Br)CO1 + Cl ⇌ ClC1COC(Cl)C1 + Br: exchange of bromine for chlorine; 7.7
- FC1CC(C2CC2)CO1 + [H][H] ⇌ CC(C)C1COC(F)C1: opening of the three-membered ring with hydrogen; -157.8
- FC1CC(C2CC2)CO1 + [H][H] ⇌ CCCC1COC(F)C1: opening of the three-membered ring with hydrogen; -150.5
- FC1CC(C2CC2)CO1 + ClCl ⇌ FC1OCC(C2CC2)C1Cl + Cl: chlorination of a saturated carbon; -118.6
- FC1CC(C2CC2)CO1 + ClCl ⇌ FC1CC(C2(Cl)CC2)CO1 + Cl: chlorination of a saturated carbon; -125.4
- FC1CC(Cl)CO1 ⇌ FC1C=CCO1 + Cl: loss of hydrogen chloride; 59.8
- FC1CC(Cl)CO1 + ClCl ⇌ FC1(Cl)CC(Cl)CO1 + Cl: chlorination of a saturated carbon; -123.8
- FC1CC(Cl)CO1 ⇌ FC1CC=CO1 + Cl: loss of hydrogen chloride; 49.4
- FC1CC(Cl)CO1 + ClCl ⇌ FC1OCC(Cl)C1Cl + Cl: chlorination of a saturated carbon; -110.1
- FC1CCOC1 + ClCl ⇌ FC1COC(Cl)C1 + Cl: chlorination of a saturated carbon; -141.5
- FC1CCOC1 + ClCl ⇌ FC1(Cl)CCOC1 + Cl: chlorination of a saturated carbon; -126.3
- FC1COC(C2CC2)C1 + ClCl ⇌ FC1(Cl)COC(C2CC2)C1 + Cl: chlorination of a saturated carbon; -127.5
- FC1COC(C2CC2)C1 + [H][H] ⇌ CC(C)C1CC(F)CO1: opening of the three-membered ring with hydrogen; -158.8
- FC1COC(C2CC2)C1 + ClCl ⇌ FC1COC(C2CC2Cl)C1 + Cl: chlorination of a saturated carbon; -117.0
- FC1COC(C2CC2)C1 + [H][H] ⇌ CCCC1CC(F)CO1: opening of the three-membered ring with hydrogen; -151.8
- FC1COC(Cl)C1 + O ⇌ OC1CC(F)CO1 + Cl: exchange of chlorine for hydroxyl; -1.4
- FC1COC(Cl)C1 + ClCl ⇌ FC1COC(Cl)(Cl)C1 + Cl: chlorination of a saturated carbon; -106.6
- FC1COC(Cl)C1 + ClCl ⇌ FC1(Cl)COC(Cl)C1 + Cl: chlorination of a saturated carbon; -122.6
- FC1COC(Cl)C1 ⇌ FC1C=COC1 + Cl: loss of hydrogen chloride; 58.6
- FC1COC(F)C1 + ClCl ⇌ FC1CC(F)C(Cl)O1 + Cl: chlorination of a saturated carbon; -128.0
- FC1COC(F)C1 + ClCl ⇌ FC1COC(F)(Cl)C1 + Cl: chlorination of a saturated carbon; -120.9